Conformers (calculated, isolated molecules, atoms numbered as in the SMILES, hydrogens last, ±0.1 kcal/mol)

CO/C=C\C(=O)CCO

conformer: shape, ΔE (kcal/mol)
1: C1-O2-C3-C4 177°; C3-C4-C5-O6 -179°; C4-C5-C7-C8 178°; C5-C7-C8-O9 63°; C7-C8-O9-H19 -66°; hydrogen bond O9-H···O6 2.12 Å, 0.00
2: C1-O2-C3-C4 179°; C3-C4-C5-O6 165°; C4-C5-C7-C8 105°; C5-C7-C8-O9 66°; C7-C8-O9-H19 -37°; hydrogen bond O9-H···O6 2.09 Å, 2.40
3: C1-O2-C3-C4 178°; C3-C4-C5-O6 179°; C4-C5-C7-C8 -179°; C5-C7-C8-O9 180°; C7-C8-O9-H19 -180°, 2.91
4: C1-O2-C3-C4 -174°; C3-C4-C5-O6 -172°; C4-C5-C7-C8 -97°; C5-C7-C8-O9 59°; C7-C8-O9-H19 41°, 3.19

Cn1nccc1NO

1: C5-C6-N7-O8 -104°; C6-N7-O8-H15 -130°, 0.00
2: C5-C6-N7-O8 -106°; C6-N7-O8-H15 48°, 1.42
3: C5-C6-N7-O8 4°; C6-N7-O8-H15 -116°, 1.73

O=C(CBr)c1cccc(O)c1

1: O1-C2-C3-Br4 -105°; O1-C2-C5-C6 -180°; C8-C9-O10-H17 -179°, 0.00
2: O1-C2-C3-Br4 106°; O1-C2-C5-C6 1°; C8-C9-O10-H17 -178°, 0.75
3: O1-C2-C3-Br4 -105°; O1-C2-C5-C6 -1°; C8-C9-O10-H17 0°, 0.77
4: O1-C2-C3-Br4 -106°; O1-C2-C5-C6 -178°; C8-C9-O10-H17 -2°, 0.78
5: O1-C2-C3-Br4 0°; O1-C2-C5-C6 -180°; C8-C9-O10-H17 180°, 1.26

COC/C(C)=C/Cc1ccccc1

1: C1-O2-C3-C4 68°; O2-C3-C4-C5 58°; C4-C6-C7-C8 -111°; C6-C7-C8-C9 -118°, 0.00
2: C1-O2-C3-C4 68°; O2-C3-C4-C5 57°; C4-C6-C7-C8 118°; C6-C7-C8-C9 -66°, 0.39
3: C1-O2-C3-C4 -68°; O2-C3-C4-C5 -57°; C4-C6-C7-C8 -112°; C6-C7-C8-C9 -138°, 0.40

CCC(=O)Nc1nncc(Cl)n1

1: C1-C2-C3-O4 0°; C2-C3-N5-C6 0°; C3-N5-C6-N7 0°, 0.00
2: C1-C2-C3-O4 0°; C2-C3-N5-C6 0°; C3-N5-C6-N7 -179°, 0.06
3: C1-C2-C3-O4 -98°; C2-C3-N5-C6 5°; C3-N5-C6-N7 -2°, 0.81
4: C1-C2-C3-O4 -98°; C2-C3-N5-C6 5°; C3-N5-C6-N7 177°, 0.84
5: C1-C2-C3-O4 1°; C2-C3-N5-C6 -180°; C3-N5-C6-N7 179°, 2.69

OB(O)[C@H]1C[C@H]1/C=C/C1CC1

1: H12-O1-B2-O3 1°; O1-B2-O3-H13 -179°; O1-B2-C4-C5 -19°; C5-C6-C7-C8 -148°; C7-C8-C9-C10 -145°, 0.00
2: H12-O1-B2-O3 173°; O1-B2-O3-H13 -1°; O1-B2-C4-C5 -44°; C5-C6-C7-C8 -25°; C7-C8-C9-C10 -22°, 0.35
3: H12-O1-B2-O3 2°; O1-B2-O3-H13 -179°; O1-B2-C4-C5 -18°; C5-C6-C7-C8 -146°; C7-C8-C9-C10 -18°, 0.88